## Conformers (calculated, gas phase, atoms numbered as in the SMILES, hydrogens last, ±0.4 kJ/mol)

### C=C(C)[C@@H](CC)C(=O)O

| conformer | shape | energy above the lowest (kJ/mol) |
| --- | --- | --- |
| 1 | C1-C2-C4-C5 127°; C2-C4-C5-C6 -172°; C2-C4-C7-O8 -85°; C4-C7-O9-H21 -177° | 0.00 |
| 2 | C1-C2-C4-C5 127°; C2-C4-C5-C6 -60°; C2-C4-C7-O8 -23°; C4-C7-O9-H21 178° | 2.73 |
| 3 | C1-C2-C4-C5 -7°; C2-C4-C5-C6 -175°; C2-C4-C7-O8 -79°; C4-C7-O9-H21 -179° | 4.20 |
| 4 | C1-C2-C4-C5 -16°; C2-C4-C5-C6 -175°; C2-C4-C7-O8 94°; C4-C7-O9-H21 178° | 4.44 |
| 5 | C1-C2-C4-C5 131°; C2-C4-C5-C6 -61°; C2-C4-C7-O8 108°; C4-C7-O9-H21 180° | 4.74 |

### COc1ccc2cccc(NC(C)=O)c2c1

| conformer | shape | energy above the lowest (kJ/mol) |
| --- | --- | --- |
| 1 | C1-O2-C3-C4 -180°; C9-C10-N11-C12 107°; C10-N11-C12-C13 -14° | 0.00 |
| 2 | C1-O2-C3-C4 -179°; C9-C10-N11-C12 -104°; C10-N11-C12-C13 15° | 0.02 |
| 3 | C1-O2-C3-C4 -179°; C9-C10-N11-C12 -26°; C10-N11-C12-C13 -179° | 0.75 |
| 4 | C1-O2-C3-C4 -177°; C9-C10-N11-C12 116°; C10-N11-C12-C13 -171° | 3.30 |
| 5 | C1-O2-C3-C4 1°; C9-C10-N11-C12 -1°; C10-N11-C12-C13 177° | 5.38 |

### NCC[C@@H](O)Cc1ccccc1

| conformer | shape | energy above the lowest (kJ/mol) |
| --- | --- | --- |
| 1 | H13-N1-C2-C3 -71°; N1-C2-C3-C4 -64°; C2-C3-C4-O5 66°; C3-C4-O5-H20 -41°; C3-C4-C6-C7 67°; hydrogen bond O5-H···N1 1.95 Å | 0.00 |
| 2 | H13-N1-C2-C3 173°; N1-C2-C3-C4 -66°; C2-C3-C4-O5 65°; C3-C4-O5-H20 -39°; C3-C4-C6-C7 -53°; hydrogen bond O5-H···N1 1.93 Å | 1.38 |
| 3 | H13-N1-C2-C3 -172°; N1-C2-C3-C4 60°; C2-C3-C4-O5 -66°; C3-C4-O5-H20 45°; C3-C4-C6-C7 59°; hydrogen bond O5-H···N1 1.97 Å | 4.69 |
| 4 | H13-N1-C2-C3 -172°; N1-C2-C3-C4 60°; C2-C3-C4-O5 -68°; C3-C4-O5-H20 47°; C3-C4-C6-C7 167°; hydrogen bond O5-H···N1 1.99 Å | 9.12 |
| 5 | H13-N1-C2-C3 72°; N1-C2-C3-C4 63°; C2-C3-C4-O5 -52°; C3-C4-O5-H20 25°; C3-C4-C6-C7 -61°; hydrogen bond O5-H···N1 1.87 Å | 9.21 |

### CC(C)CNC(=O)NCCN

| conformer | shape | energy above the lowest (kJ/mol) |
| --- | --- | --- |
| 1 | C1-C2-C4-N5 65°; C2-C4-N5-C6 97°; C4-N5-C6-O7 6°; N5-C6-N8-C9 -28°; C6-N8-C9-C10 106°; hydrogen bond N5-H···N11 2.17 Å | 0.00 |
| 2 | C1-C2-C4-N5 -176°; C2-C4-N5-C6 74°; C4-N5-C6-O7 11°; N5-C6-N8-C9 -167°; C6-N8-C9-C10 178° | 0.38 |
| 3 | C1-C2-C4-N5 62°; C2-C4-N5-C6 86°; C4-N5-C6-O7 -7°; N5-C6-N8-C9 165°; C6-N8-C9-C10 -84° | 1.80 |
| 4 | C1-C2-C4-N5 62°; C2-C4-N5-C6 75°; C4-N5-C6-O7 8°; N5-C6-N8-C9 -29°; C6-N8-C9-C10 98°; hydrogen bond N5-H···N11 2.01 Å | 1.91 |
| 5 | C1-C2-C4-N5 61°; C2-C4-N5-C6 -107°; C4-N5-C6-O7 6°; N5-C6-N8-C9 -165°; C6-N8-C9-C10 89° | 2.38 |

### Nc1[nH]c(NC(=O)n2nnc(C(F)(F)F)n2)c2c1CCCCCC2

| conformer | shape | energy above the lowest (kJ/mol) |
| --- | --- | --- |
| 1 | H25-N1-C2-N3 152°; N3-C4-N5-C6 -7°; C4-N5-C6-O7 0°; N5-C6-N8-N9 0°; N10-C11-C12-F13 46°; hydrogen bond N3-H···O7 2.15 Å | 0.00 |
| 2 | H25-N1-C2-N3 150°; N3-C4-N5-C6 -2°; C4-N5-C6-O7 0°; N5-C6-N8-N9 -178°; N10-C11-C12-F13 -156°; hydrogen bond N3-H···O7 2.16 Å | 0.33 |
| 3 | H25-N1-C2-N3 148°; N3-C4-N5-C6 -4°; C4-N5-C6-O7 0°; N5-C6-N8-N9 0°; N10-C11-C12-F13 -106°; hydrogen bond N3-H···O7 2.16 Å | 0.73 |
| 4 | H25-N1-C2-N3 -127°; N3-C4-N5-C6 -2°; C4-N5-C6-O7 -1°; N5-C6-N8-N9 178°; N10-C11-C12-F13 -106°; hydrogen bond N3-H···O7 2.18 Å | 8.07 |
| 5 | H25-N1-C2-N3 85°; N3-C4-N5-C6 7°; C4-N5-C6-O7 -1°; N5-C6-N8-N9 -2°; N10-C11-C12-F13 128°; hydrogen bond N3-H···O7 2.16 Å | 15.92 |

### C=C[C@@H](N/C=C\S(C)(=O)=O)c1ccncc1

| conformer | shape | energy above the lowest (kJ/mol) |
| --- | --- | --- |
| 1 | C1-C2-C3-N4 -121°; C2-C3-N4-C5 -164°; C3-N4-C5-C6 -158°; C5-C6-S7-C8 -95°; C2-C3-C11-C12 81°; hydrogen bond N4-H···O10 1.99 Å | 0.00 |
| 2 | C1-C2-C3-N4 -3°; C2-C3-N4-C5 -80°; C3-N4-C5-C6 161°; C5-C6-S7-C8 95°; C2-C3-C11-C12 128°; hydrogen bond N4-H···O10 1.97 Å | 1.73 |
| 3 | C1-C2-C3-N4 7°; C2-C3-N4-C5 -161°; C3-N4-C5-C6 -156°; C5-C6-S7-C8 105°; C2-C3-C11-C12 120°; hydrogen bond N4-H···O9 1.93 Å | 3.96 |
| 4 | C1-C2-C3-N4 -8°; C2-C3-N4-C5 175°; C3-N4-C5-C6 164°; C5-C6-S7-C8 102°; C2-C3-C11-C12 106°; hydrogen bond N4-H···O10 1.95 Å | 4.73 |
| 5 | C1-C2-C3-N4 120°; C2-C3-N4-C5 176°; C3-N4-C5-C6 172°; C5-C6-S7-C8 -109°; C2-C3-C11-C12 94°; hydrogen bond N4-H···O9 1.96 Å | 5.16 |